## Vibrations, computed (isolated molecules, harmonic)

### CC(C)(C)C/N=C\CC#N, C8H14N2

Vibrational wavenumbers, cm⁻¹: 26, 42, 92, 115, 185, 210, 220, 270, 272, 326, 334, 350, 401, 404, 442, 485, 515, 618, 759, 785, 927, 934, 954, 955, 963, 977, 991, 1008, 1049, 1072, 1077, 1214, 1233, 1255, 1298, 1310, 1333, 1383, 1401, 1402, 1409, 1428, 1451, 1459, 1485, 1492, 1496, 1510, 1513, 1528, 1703, 2303, 2974, 3020, 3021, 3025, 3029, 3048, 3088, 3094, 3098, 3099, 3106, 3121, 3123, 3132
Zero-point energy: 130.6 kcal/mol
Entropy at 298.15 K (vibrations below 60 cm^-1 counted as 60): 444.5 J/(mol K)
Rotational constants (GHz): 3.537, 0.501, 0.488

### CC(C)(C)C/N=C/CC(N)=O, C8H16N2O

Vibrational wavenumbers, cm⁻¹: 10, 31, 58, 71, 161, 196, 220, 257, 272, 277, 299, 332, 365, 372, 411, 422, 438, 513, 541, 554, 717, 766, 769, 835, 861, 939, 939, 955, 956, 962, 1013, 1019, 1054, 1084, 1108, 1160, 1228, 1244, 1253, 1294, 1325, 1357, 1367, 1387, 1402, 1402, 1421, 1432, 1441, 1485, 1489, 1493, 1494, 1512, 1513, 1526, 1618, 1731, 1758, 2972, 3001, 3024, 3026, 3031, 3048, 3059, 3082, 3098, 3101, 3102, 3107, 3112, 3119, 3478, 3694
Zero-point energy: 148.9 kcal/mol
Entropy at 298.15 K (vibrations below 60 cm^-1 counted as 60): 470.8 J/(mol K)
Rotational constants (GHz): 2.511, 0.477, 0.447

### CC(C)(C)C/N=C\CC=O, C8H15NO

Vibrational wavenumbers, cm⁻¹: 25, 31, 93, 103, 122, 202, 220, 222, 271, 273, 326, 339, 403, 404, 435, 491, 587, 672, 713, 787, 850, 921, 946, 949, 953, 955, 963, 1014, 1055, 1058, 1074, 1100, 1212, 1229, 1254, 1302, 1327, 1331, 1380, 1399, 1401, 1405, 1419, 1426, 1434, 1459, 1484, 1493, 1497, 1510, 1513, 1528, 1702, 1787, 2933, 2972, 3016, 3018, 3020, 3024, 3029, 3047, 3092, 3096, 3098, 3105, 3122, 3124, 3149
Zero-point energy: 137.1 kcal/mol
Entropy at 298.15 K (vibrations below 60 cm^-1 counted as 60): 452.5 J/(mol K)
Rotational constants (GHz): 3.387, 0.502, 0.486

### CC(C)(C)C/N=C/CS(C)(=O)=O, C8H17NO2S

Vibrational wavenumbers, cm⁻¹: 32, 51, 69, 91, 101, 183, 203, 220, 243, 260, 263, 274, 306, 313, 331, 357, 373, 406, 414, 465, 506, 512, 608, 700, 755, 779, 889, 923, 940, 952, 955, 960, 972, 978, 987, 1038, 1060, 1090, 1094, 1178, 1199, 1229, 1250, 1268, 1291, 1324, 1353, 1366, 1376, 1397, 1403, 1405, 1432, 1446, 1456, 1465, 1485, 1490, 1491, 1493, 1511, 1512, 1524, 1714, 2975, 3025, 3029, 3034, 3049, 3063, 3063, 3078, 3100, 3103, 3103, 3109, 3116, 3121, 3149, 3171, 3179
Zero-point energy: 156.1 kcal/mol
Entropy at 298.15 K (vibrations below 60 cm^-1 counted as 60): 499.6 J/(mol K)
Rotational constants (GHz): 1.762, 0.395, 0.380

### CC(C)(C)C/N=C\CS(C)(=O)=O, C8H17NO2S

Vibrational wavenumbers, cm⁻¹: 12, 41, 53, 92, 154, 179, 202, 214, 223, 268, 276, 298, 308, 326, 334, 370, 400, 404, 432, 473, 506, 549, 581, 697, 767, 792, 851, 922, 941, 953, 954, 959, 964, 970, 987, 1004, 1050, 1065, 1079, 1173, 1189, 1214, 1252, 1256, 1301, 1329, 1353, 1377, 1382, 1399, 1402, 1418, 1428, 1450, 1461, 1464, 1470, 1484, 1492, 1496, 1510, 1513, 1528, 1707, 2988, 3020, 3023, 3030, 3042, 3058, 3072, 3092, 3096, 3099, 3106, 3115, 3128, 3131, 3154, 3165, 3171
Zero-point energy: 156.1 kcal/mol
Entropy at 298.15 K (vibrations below 60 cm^-1 counted as 60): 496.6 J/(mol K)
Rotational constants (GHz): 1.757, 0.368, 0.353

### CC(C)C/C=N\CBr, C6H12BrN

Vibrational wavenumbers, cm⁻¹: 34, 50, 82, 142, 223, 238, 265, 322, 364, 372, 424, 486, 598, 659, 819, 877, 931, 939, 954, 964, 984, 994, 1053, 1149, 1180, 1201, 1214, 1256, 1278, 1298, 1370, 1380, 1408, 1418, 1425, 1478, 1494, 1501, 1512, 1517, 1521, 1704, 3017, 3025, 3030, 3036, 3081, 3090, 3098, 3103, 3108, 3113, 3115, 3178
Zero-point energy: 108.7 kcal/mol
Entropy at 298.15 K (vibrations below 60 cm^-1 counted as 60): 418.7 J/(mol K)
Rotational constants (GHz): 2.638, 0.581, 0.538